Distorted molecules: calculated positions (Å) and forces (kJ/mol/Å, ±0.9); atoms in the order of the SMILES, hydrogens last

## F/C=C/Oc1ccccc1

Energy above the relaxed shape: 29.5 kJ/mol

17
positions, forces
F -0.782 -4.438 -0.175 -21.8 54.5 35.9
C -0.963 -3.259 0.477 48.2 46.1 -126.2
C -0.920 -2.107 -0.220 -59.1 -17.6 236.0
O -1.183 -0.928 0.519 53.1 -93.6 -106.9
C -0.365 0.135 0.212 2.9 123.0 1.9
C -0.860 1.406 0.569 187.5 -9.2 -104.1
C -0.084 2.567 0.299 71.0 -402.9 -45.7
C 1.178 2.420 -0.275 -9.3 -63.0 -29.0
C 1.672 1.133 -0.621 2.1 152.7 -15.8
C 0.891 0.021 -0.412 -63.1 -67.2 75.7
H -1.073 -3.345 1.543 -7.1 -2.0 5.7
H -0.797 -2.034 -1.273 10.9 11.6 -60.4
H -1.824 1.461 0.977 -107.5 16.2 56.0
H -0.487 3.466 0.528 -93.7 264.9 60.1
H 1.740 3.304 -0.524 24.3 5.9 5.3
H 2.655 1.049 -1.104 -51.1 -3.3 31.3
H 1.267 -0.965 -0.619 12.5 -16.0 -19.6

## C#CCC(=O)Cc1ccccc1

Energy above the relaxed shape: 633.2 kJ/mol

22
positions, forces
C 3.616 0.059 -0.586 487.2 -59.5 -535.6
C 2.854 0.132 0.237 -890.9 178.5 1037.8
C 1.784 0.435 1.509 -274.2 -199.3 -1194.3
C 0.866 1.592 1.089 22.2 148.9 511.9
O 0.621 2.396 2.050 46.4 -176.3 -305.3
C 0.138 1.664 -0.182 521.5 -681.5 -219.2
C -0.718 0.452 -0.385 -33.7 -222.7 -36.6
C -2.011 0.444 0.216 386.8 86.6 -53.5
C -2.764 -0.651 0.184 -259.2 -332.6 -93.4
C -2.365 -1.750 -0.682 -467.4 -84.0 413.7
C -1.136 -1.678 -1.195 -44.6 -898.4 -372.7
C -0.220 -0.805 -1.054 -1281.0 678.5 1083.8
H 4.304 -0.170 -1.272 197.1 -40.9 -209.9
H 2.256 0.553 2.287 451.9 159.1 754.6
H 1.197 -0.477 1.516 -19.6 -10.4 21.6
H 0.880 1.689 -1.068 -60.3 -25.7 136.6
H -0.261 2.502 -0.257 -418.6 694.7 -24.2
H -2.133 1.222 0.899 -89.4 130.1 75.6
H -3.717 -0.689 0.788 110.3 -12.6 -84.2
H -3.033 -2.781 -0.539 192.8 279.8 -99.5
H -0.785 -2.702 -1.784 -90.1 246.1 121.5
H 0.471 -0.697 -1.510 1512.8 141.4 -928.8